# Calculated geometry of Cc1ccc(/C=C\C=C/CF)cc1, C12H13F (gas phase, Å, at the energy minimum)

Rotational constants (GHz): 2.275, 0.281, 0.258

26
Cc1ccc(/C=C\C=C/CF)cc1
H -0.55 2.29 -1.44
H 3.58 -0.03 3.47
C 1.04 1.78 2.27
C -1.47 -1.02 -1.43
C 1.05 -0.13 0.27
C 1.81 0.63 2.44
C 1.81 -0.31 1.42
C -1.26 0.37 -1.80
C -0.54 1.27 -1.10
H -1.76 0.74 -2.68
C 0.29 1.98 1.12
H -2.24 -0.83 -4.02
H 2.42 -1.20 1.51
F -2.11 -2.80 -4.38
H -0.29 2.89 1.01
H -3.67 -1.81 -3.61
H -1.15 -1.31 -0.44
C 2.61 0.41 3.70
C -2.58 -1.77 -3.57
H 2.77 1.34 4.23
H 1.10 -0.86 -0.53
H 1.04 2.54 3.05
C -2.07 -1.95 -2.19
H -2.21 -2.95 -1.78
H 2.09 -0.28 4.37
C 0.27 1.02 0.11